Isomers, calculated (gas phase, 298.15 K)

C11H15N3O4S (±3 kJ/mol):

| isomer | ΔH relative to the lowest isomer listed (kJ/mol) |
| --- | --- |
| COC(=O)N(O)c1ccc(OC2CCSCC2)nn1 | 280 |
| CO[C@@H]1C[C@@H]2[C@H]1CO[C@@H]2NS(=O)(=O)c1ccncn1 | 247 |
| COC(=O)[C@@H]1CCN(C(=O)CCOc2ccsn2)N1 | 138 |
| C[C@@H](CS(C)(=O)=O)c1ccc(C(=O)CC(N)=O)nn1 | 98 |
| CC(C)/C(=C/c1nnc(C(=O)NC(=O)O)s1)CCO | 23 |
| O=C(O)[C@H]1CC[C@H](S(=O)(=O)Nc2cncnc2)CC1 | 8 |
| CC(=O)Nc1cc(C(C)=O)c(CN)c(S(N)(=O)=O)c1 | 6 |
| O=C(O)c1cncc(NS(=O)(=O)C2CCCCC2)n1 | 0 |

C9H12N2O2 (±2 kJ/mol):

| isomer | ΔH relative to the lowest isomer listed (kJ/mol) |
| --- | --- |
| C=C[C@@H](CC#N)N/C=C\OC(C)=O | 108 |
| C=C[C@@H](CC(=O)O)N/C=C\CC#N | 71 |
| CN(/C=C/c1ccco1)CC(N)=O | 60 |
| NC[C@@H](O)C(=O)Cc1ccncc1 | 13 |
| CC(=O)N/C=C/C=C/C=C\C(N)=O | 0 |

C10H11F2NO (±3 kJ/mol):

| isomer | ΔH relative to the lowest isomer listed (kJ/mol) |
| --- | --- |
| Nc1ccc([C@@H](O)/C=C/C(F)F)cc1 | 41 |
| Nc1ccc(/C=C/[C@@H](O)C(F)F)cc1 | 26 |
| CN(Cc1ccc(F)cc1)C(=O)CF | 16 |
| N=C(Cc1ccccc1)OCC(F)F | 9 |
| Nc1ccc(C[C@@H](C=O)C(F)F)cc1 | 0 |

C9H19NO2S (±1 kJ/mol):

| isomer | ΔH relative to the lowest isomer listed (kJ/mol) |
| --- | --- |
| CN(/C=C\C(C)(C)C)CS(C)(=O)=O | 33 |
| CN(/C=C/C(C)(C)C)CS(C)(=O)=O | 0 |

C11H13NO2S (±1 kJ/mol):

| isomer | ΔH relative to the lowest isomer listed (kJ/mol) |
| --- | --- |
| Cc1cccc(C(=O)N[C@@H]2SC[C@@H]2O)c1 | 4 |
| Cc1cccc(C(=O)N[C@@H]2SC[C@H]2O)c1 | 0 |

C4H3ClN2O2 (±1.7 kJ/mol):

| isomer | ΔH relative to the lowest isomer listed (kJ/mol) |
| --- | --- |
| O=C(O)c1cc(Cl)n[nH]1 | 53 |
| O=C(O)c1nc(Cl)c[nH]1 | 0 |